## Proton affinities of COCC(=O)C(C)=O (calculated, gas phase, 298.15 K, from a machine-learned potential, ±0.5 kcal/mol)

| ion formed | atom | proton affinity (kcal/mol) |
| --- | --- | --- |
| C[OH+]CC(=O)C(C)=O | O | 198.1 |
| COCC(=O)C(C)=[OH+] | O | 198.1 |
| COCC(=[OH+])C(C)=O | O | 193.1 |